Conformers (calculated, gas phase, atoms numbered as in the SMILES, hydrogens last, from a machine-learned potential, ±0.004 eV)

CCNC(=O)NCF:

{"conformer": "1", "shape": "C1-C2-N3-C4 77°; C2-N3-C4-O5 6°; N3-C4-N6-C7 -4°; C4-N6-C7-F8 72°", "relative_energy_ev": 0.000}
{"conformer": "2", "shape": "C1-C2-N3-C4 79°; C2-N3-C4-O5 10°; N3-C4-N6-C7 166°; C4-N6-C7-F8 -85°", "relative_energy_ev": 0.016}
{"conformer": "3", "shape": "C1-C2-N3-C4 -175°; C2-N3-C4-O5 8°; N3-C4-N6-C7 164°; C4-N6-C7-F8 -85°", "relative_energy_ev": 0.041}
{"conformer": "4", "shape": "C1-C2-N3-C4 70°; C2-N3-C4-O5 -164°; N3-C4-N6-C7 -168°; C4-N6-C7-F8 86°", "relative_energy_ev": 0.081}
{"conformer": "5", "shape": "C1-C2-N3-C4 -60°; C2-N3-C4-O5 133°; N3-C4-N6-C7 -28°; C4-N6-C7-F8 110°", "relative_energy_ev": 0.207}

17
CCNC(=O)NCF conformer 1, 0.000 eV
C -0.5353 -2.3444 0.5227
C -1.2392 -1.0104 0.7074
N -0.4003 0.1307 0.3736
C -0.2043 0.4292 -0.9464
O -0.7687 -0.1309 -1.8652
N 0.6749 1.4781 -1.1774
C 1.2776 2.2543 -0.1799
F 2.2752 1.5479 0.5159
H -1.2009 -3.1649 0.7878
H 0.3499 -2.4071 1.1557
H -0.2331 -2.4652 -0.5152
H -1.5649 -0.8834 1.7388
H -2.1177 -0.9572 0.0698
H 0.3745 0.3118 0.9903
H 1.0010 1.5383 -2.1243
H 0.5533 2.5546 0.5729
H 1.7581 3.1186 -0.6265

17
CCNC(=O)NCF conformer 2, 0.016 eV
C -0.7150 -0.2996 -2.3912
C -0.9600 -1.2168 -1.2047
N -0.0046 -1.0229 -0.1273
C -0.1555 0.0340 0.7226
O -1.1427 0.7414 0.7410
N 0.8881 0.1964 1.6272
C 1.0014 1.4039 2.3446
F 1.6805 2.3757 1.6086
H -0.7917 0.7404 -2.0809
H 0.2761 -0.4657 -2.8133
H -1.4514 -0.4824 -3.1729
H -0.9077 -2.2628 -1.5035
H -1.9477 -1.0377 -0.7880
H 0.9162 -1.4046 -0.2495
H 1.7302 -0.3324 1.4848
H 1.5768 1.2493 3.2527
H 0.0071 1.7838 2.5498

17
CCNC(=O)NCF conformer 3, 0.041 eV
C 0.4111 -2.7921 0.7731
C 0.9293 -1.3767 0.6220
N -0.0811 -0.5490 -0.0164
C 0.2240 0.7418 -0.3398
O 1.3451 1.2000 -0.2591
N -0.8446 1.4748 -0.8442
C -0.7570 2.8794 -0.9045
F -1.1320 3.4683 0.3040
H 1.1609 -3.4198 1.2493
H 0.1673 -3.2219 -0.1971
H -0.4844 -2.8169 1.3955
H 1.2074 -0.9611 1.5927
H 1.8199 -1.3517 -0.0012
H -1.0406 -0.7728 0.1812
H -1.7632 1.0720 -0.7979
H 0.2727 3.1570 -1.0990
H -1.4349 3.2687 -1.6585

17
CCNC(=O)NCF conformer 4, 0.081 eV
C -1.4778 0.2797 -1.5172
C -0.3640 -0.7580 -1.4900
N 0.9235 -0.2322 -1.0776
C 1.2575 0.1755 0.1846
O 2.2307 0.8671 0.4104
N 0.4519 -0.3188 1.2002
C 0.5447 0.2383 2.4927
F -0.2800 1.3558 2.6218
H -2.4171 -0.1754 -1.8293
H -1.2345 1.0780 -2.2163
H -1.6220 0.7295 -0.5355
H -0.2277 -1.1867 -2.4814
H -0.6289 -1.5977 -0.8453
H 1.4865 0.2235 -1.7748
H -0.4160 -0.7592 0.9568
H 1.5654 0.5593 2.6653
H 0.2080 -0.4788 3.2357

N#CC[C@H](N)C(=O)NCCCO:

{"conformer": "1", "shape": "C2-C3-C4-N5 60°; C3-C4-N5-H16 173°; C3-C4-C6-O7 -72°; C4-C6-N8-C9 -169°; C6-N8-C9-C10 96°; hydrogen bond N8-H···O12 2.26 Å; hydrogen bond O12-H···N1 2.11 Å", "relative_energy_ev": 0.000}
{"conformer": "2", "shape": "C2-C3-C4-N5 -62°; C3-C4-N5-H16 48°; C3-C4-C6-O7 -72°; C4-C6-N8-C9 -176°; C6-N8-C9-C10 -148°; hydrogen bond N8-H···O12 2.18 Å", "relative_energy_ev": 0.157}
{"conformer": "3", "shape": "C2-C3-C4-N5 -57°; C3-C4-N5-H16 58°; C3-C4-C6-O7 29°; C4-C6-N8-C9 -7°; C6-N8-C9-C10 -120°; hydrogen bond O12-H···N5 1.96 Å", "relative_energy_ev": 0.160}
{"conformer": "4", "shape": "C2-C3-C4-N5 -57°; C3-C4-N5-H16 -47°; C3-C4-C6-O7 -30°; C4-C6-N8-C9 179°; C6-N8-C9-C10 91°", "relative_energy_ev": 0.177}
{"conformer": "5", "shape": "C2-C3-C4-N5 -58°; C3-C4-N5-H16 -46°; C3-C4-C6-O7 -32°; C4-C6-N8-C9 176°; C6-N8-C9-C10 78°", "relative_energy_ev": 0.181}